# Reaction enthalpies from bond strengths (calculated, isolated molecules, 298.15 K, bond dissociation enthalpies in kJ/mol, from a machine-learned potential, ±2 kJ/mol)

C=Cc1cc(N)on1 + methane, C → methylamine, CN + C=Cc1ccon1
Broken: N-C in C=Cc1cc(N)on1 470.9, C-H in methane, C 438.0
Formed: N-C in methylamine, CN 352.4, C-H in C=Cc1ccon1 496.3
ΔH = 908.9 - 848.7 = 60.2 kJ/mol

CC(=O)OCC=NCO + methane, C → COCC=NCO + acetaldehyde, CC=O
Broken: O-C in CC(=O)OCC=NCO 413.6, C-H in methane, C 438.0
Formed: O-C in COCC=NCO 346.4, C-H in acetaldehyde, CC=O 372.9
ΔH = 851.6 - 719.3 = 132.3 kJ/mol